Conformers (computed, gas phase, atoms numbered as in the SMILES, hydrogens last, ±0.004 eV)

OCCc1snnc1CC(F)(F)F

conformer,shape,energy above the lowest (eV)
1,H14-O1-C2-C3 165°; O1-C2-C3-C4 -67°; C2-C3-C4-S5 60°; N7-C8-C9-C10 -97°; C8-C9-C10-F11 -62°,0.000
2,H14-O1-C2-C3 174°; O1-C2-C3-C4 -65°; C2-C3-C4-S5 -88°; N7-C8-C9-C10 -94°; C8-C9-C10-F11 58°,0.010
3,H14-O1-C2-C3 -169°; O1-C2-C3-C4 65°; C2-C3-C4-S5 -43°; N7-C8-C9-C10 -99°; C8-C9-C10-F11 -62°,0.017
4,H14-O1-C2-C3 -76°; O1-C2-C3-C4 -63°; C2-C3-C4-S5 58°; N7-C8-C9-C10 -97°; C8-C9-C10-F11 179°,0.037

O[C@H]1CCO[C@H]2[C@H](C[C@@H]3CCCS3)[C@@H](OC(F)(F)F)CO[C@@H]21

conformer,shape,energy above the lowest (eV)
1,H23-O1-C2-C3 -173°; C6-C7-C8-C9 -61°; C7-C8-C9-C10 -163°; C7-C14-O15-C16 -134°; C14-O15-C16-F17 -56°; O1 on C2 equatorial; C7 on C6 equatorial; O21 on C22 equatorial; O5 on C6 equatorial; C8 on C7 equatorial; O15 on C14 equatorial; C2 on C22 equatorial,0.000
2,H23-O1-C2-C3 -173°; C6-C7-C8-C9 81°; C7-C8-C9-C10 179°; C7-C14-O15-C16 -137°; C14-O15-C16-F17 64°; O1 on C2 equatorial; C7 on C6 equatorial; O21 on C22 equatorial; O5 on C6 equatorial; C8 on C7 equatorial; O15 on C14 equatorial; C2 on C22 equatorial,0.024
3,H23-O1-C2-C3 -173°; C6-C7-C8-C9 -41°; C7-C8-C9-C10 -68°; C7-C14-O15-C16 -143°; C14-O15-C16-F17 -56°; O1 on C2 equatorial; C7 on C6 equatorial; O21 on C22 equatorial; O5 on C6 equatorial; C8 on C7 equatorial; O15 on C14 equatorial; C2 on C22 equatorial,0.069
4,H23-O1-C2-C3 -172°; C6-C7-C8-C9 62°; C7-C8-C9-C10 42°; C7-C14-O15-C16 -137°; C14-O15-C16-F17 64°; O1 on C2 equatorial; C7 on C6 equatorial; O21 on C22 equatorial; O5 on C6 equatorial; C8 on C7 equatorial; O15 on C14 equatorial; C2 on C22 equatorial,0.150
5,H23-O1-C2-C3 -173°; C6-C7-C8-C9 178°; C7-C8-C9-C10 -156°; C7-C14-O15-C16 -174°; C14-O15-C16-F17 43°; O1 on C2 equatorial; C7 on C6 equatorial; O21 on C22 equatorial; O5 on C6 equatorial; C8 on C7 equatorial; O15 on C14 equatorial; C2 on C22 equatorial,0.154